Calculated positions (pm) and forces (nN, ±0.014), distorted molecules. Atoms in the order of the SMILES, hydrogens last

## C=CO[C@@H](C#N)/C=C/N(C)C

Energy above the relaxed shape: 732 zJ

{"atoms": ["C", "C", "O", "C", "C", "N", "C", "C", "N", "C", "C", "H", "H", "H", "H", "H", "H", "H", "H", "H", "H", "H", "H"],
 "positions": [[323.2, 22.1, -278.3], [236.0, -69.9, -266.2], [107.7, -96.0, -194.5], [122.2, 5.8, -68.3], [91.7, 144.7, -135.0], [63.3, 242.5, -161.9], [33.1, -22.4, 34.5], [-69.6, 48.7, 80.4], [-163.0, 15.6, 175.3], [-294.9, 87.8, 168.6], [-153.7, -107.9, 230.7], [340.6, 105.7, -209.0], [400.8, -16.4, -360.2], [223.6, -179.2, -329.8], [232.9, 8.4, -32.5], [48.4, -131.6, 79.8], [-92.1, 152.8, 28.2], [-285.5, 183.8, 122.8], [-353.8, 72.7, 256.1], [-368.1, 17.6, 106.5], [-221.7, -137.3, 323.8], [-48.7, -127.1, 269.7], [-174.0, -202.6, 167.9]],
 "forces": [[6.589, 1.603, -1.955], [-10.335, -12.945, -2.474], [6.017, 5.871, 4.118], [3.407, 3.402, -7.105], [7.792, -27.73, 9.616], [-7.095, 24.941, -7.425], [-1.973, -7.353, 5.23], [-2.786, 4.987, -2.502], [-1.484, 5.31, -1.562], [-0.946, -7.009, -2.983], [0.091, -8.98, 5.37], [-0.153, -0.438, -1.429], [-2.222, 2.52, 3.289], [2.088, 5.665, 1.781], [-2.865, -0.678, -1.629], [-0.368, 3.989, -1.565], [0.919, -3.524, 1.962], [-0.067, 0.792, 0.305], [0.713, 1.582, 2.362], [2.375, 2.472, 0.092], [1.767, 2.499, -2.8], [-1.757, 0.58, -0.63], [0.295, 2.448, -0.065]]}

Bond to hydrogen, length, relaxed length, force on H away from its neighbour:
C1–H12 110.0 107.9 -1.258
C1–H13 119.2 107.8 -4.520
C2–H14 127.1 107.9 -5.968
C4–H15 116.4 109.5 -3.242
C7–H16 119.2 108.0 -4.296
C8–H17 118.6 108.3 -4.131
C10–H18 106.8 108.8 0.575
C10–H19 106.6 108.7 1.321
C10–H20 118.9 109.6 -2.969
C11–H21 119.0 108.7 -3.818
C11–H22 113.6 108.8 -1.938
C11–H23 115.4 109.7 -2.025

## C/C(=C\c1cccs1)c1ccc([N+](=O)[O-])cc1

Energy above the relaxed shape: 963 zJ

{"atoms": ["C", "C", "C", "C", "C", "C", "C", "S", "C", "C", "C", "C", "N", "O", "O", "C", "C", "H", "H", "H", "H", "H", "H", "H", "H", "H", "H", "H"],
 "positions": [[72.9, 143.4, -130.5], [19.4, 21.3, -46.1], [-43.1, -69.4, -103.0], [-52.4, -106.1, -246.4], [-136.7, -233.9, -283.1], [-138.6, -234.4, -434.0], [-84.3, -134.6, -495.4], [-15.2, -22.5, -388.8], [35.6, 53.7, 88.7], [10.7, 173.1, 161.5], [18.2, 188.5, 283.2], [39.7, 91.2, 357.5], [48.3, 99.0, 511.9], [69.5, -2.8, 580.3], [30.8, 221.0, 544.6], [50.6, -48.9, 308.0], [57.9, -66.6, 170.4], [6.7, 203.5, -196.1], [148.4, 108.9, -220.0], [139.8, 225.2, -73.0], [-62.9, -146.7, -52.3], [-157.8, -302.9, -212.3], [-198.4, -320.4, -476.3], [-73.9, -107.3, -604.3], [0.9, 265.6, 93.9], [17.0, 275.9, 334.2], [83.0, -128.8, 369.2], [75.1, -162.9, 124.9]],
 "forces": [[5.281, 1.468, -3.353], [6.056, 16.332, -1.975], [-0.745, -2.367, -11.946], [-5.672, -5.891, 0.122], [7.302, 11.302, -6.635], [-5.788, -8.931, 6.93], [2.845, 5.277, -4.725], [0.985, 1.594, 0.685], [-1.016, -5.441, 7.904], [0.002, 0.99, -23.093], [-0.393, 8.222, 8.784], [2.524, -19.656, 9.965], [-0.503, 3.13, -2.769], [-0.745, 3.874, -1.454], [0.894, -4.71, 1.822], [1.634, 4.303, -0.851], [-1.326, 4.124, 0.799], [-0.759, -0.809, 1.381], [-2.301, 0.484, 3.667], [-2.632, -3.448, -1.498], [-3.876, -9.137, 6.56], [-1.598, -3.428, 2.783], [1.623, 1.953, -0.103], [-0.53, -1.147, 2.291], [-0.268, -2.273, 1.75], [-0.728, 4.916, 1.354], [-0.387, -0.762, 1.578], [0.121, 0.03, 0.028]]}

Bond to hydrogen, length, relaxed length, force on H away from its neighbour:
C1–H18 110.9 109.2 -0.802
C1–H19 122.1 109.0 -4.249
C1–H20 120.3 108.6 -4.524
C3–H21 94.5 108.5 11.801
C5–H22 101.1 108.0 4.623
C6–H23 113.0 107.8 -2.307
C7–H24 112.8 107.7 -2.539
C10–H25 115.0 108.1 -2.834
C11–H26 101.2 107.7 4.937
C16–H27 105.7 107.8 1.371
C17–H28 107.9 108.1 -0.019

## C#C/C=C(\C)C(=O)O

Energy above the relaxed shape: 84 zJ

{"atoms": ["C", "C", "C", "C", "C", "C", "O", "O", "H", "H", "H", "H", "H", "H"],
 "positions": [[291.8, 124.5, 23.5], [199.0, 52.4, -4.5], [91.9, -34.2, -39.6], [-35.7, -13.7, -1.9], [-82.7, 101.0, 81.3], [-140.8, -109.6, -43.8], [-257.3, -97.2, -15.3], [-104.5, -219.6, -119.8], [373.0, 188.1, 48.4], [116.2, -120.4, -100.0], [-130.3, 64.7, 172.2], [-157.7, 158.6, 27.3], [0.6, 165.7, 107.5], [-172.8, -266.6, -137.9]],
 "forces": [[-0.108, -0.089, -0.032], [0.079, 0.069, 0.02], [0.01, -0.057, -0.047], [0.127, -0.593, -0.385], [-0.087, -0.06, 0.004], [-1.443, -2.134, -1.096], [0.069, 0.702, 0.435], [12.875, 9.384, 3.717], [0.032, 0.021, 0.009], [-0.041, -0.068, -0.028], [0.001, 0.003, -0.014], [-0.011, 0.003, -0.008], [0.0, -0.038, -0.028], [-11.506, -7.144, -2.549]]}

Bond to hydrogen, length, relaxed length, force on H away from its neighbour:
C1–H9 106.1 106.1 0.039
C3–H10 108.0 108.0 0.061
C5–H11 108.8 108.8 -0.013
C5–H12 108.9 108.9 0.013
C5–H13 108.7 108.7 -0.029
O8–H14 84.9 96.3 13.761

## C#CC[C@@H]1CSCS1

Energy above the relaxed shape: 409 zJ

{"atoms": ["C", "C", "C", "C", "C", "S", "C", "S", "H", "H", "H", "H", "H", "H", "H", "H"],
 "positions": [[-64.3, -48.9, -325.4], [-53.6, 26.4, -212.9], [-26.8, 99.4, -89.6], [81.4, 7.1, -7.3], [23.7, -121.2, 38.7], [-89.7, -112.0, 184.5], [-8.1, 45.9, 247.6], [128.3, 92.6, 143.9], [-98.7, -92.3, -416.2], [14.7, 188.3, -111.6], [-121.4, 100.5, -33.1], [174.9, 5.4, -50.4], [-17.9, -189.0, -32.4], [120.7, -192.4, 71.5], [22.8, 29.8, 336.8], [-93.2, 132.5, 242.7]],
 "forces": [[1.163, 8.6, 12.832], [-1.639, -8.269, -13.457], [-0.251, -8.27, 1.682], [-5.978, 4.097, 1.879], [4.922, -5.878, 2.897], [1.934, 2.049, -1.271], [-7.962, 3.721, -9.851], [0.94, 0.593, 0.785], [0.092, -0.144, -0.073], [1.857, 5.157, -0.567], [0.885, 0.695, 0.092], [2.7, -1.001, -2.856], [-1.333, 0.264, -1.46], [-3.654, 3.11, -0.728], [3.144, -1.328, 9.454], [3.183, -3.397, 0.64]]}

Bond to hydrogen, length, relaxed length, force on H away from its neighbour:
C1–H9 106.4 106.1 0.091
C3–H10 100.5 108.9 5.450
C3–H11 110.2 109.1 -0.706
C4–H12 103.0 109.1 3.664
C5–H13 106.7 109.0 1.325
C5–H14 124.7 108.8 -4.809
C7–H15 95.8 108.8 10.044
C7–H16 121.5 108.7 -4.676

## N/N=C\C=C\[SiH3]

Energy above the relaxed shape: 520 zJ

{"atoms": ["N", "N", "C", "C", "C", "Si", "H", "H", "H", "H", "H", "H", "H", "H"],
 "positions": [[133.9, -132.0, -226.5], [151.3, 35.3, -225.5], [83.1, 91.9, -126.7], [17.7, 10.4, -5.0], [-51.9, 75.9, 82.8], [-121.0, 28.1, 232.2], [49.1, -166.6, -207.9], [156.1, -157.2, -321.5], [99.4, 199.7, -116.8], [24.9, -80.6, 3.0], [-48.7, 194.5, 72.8], [-109.7, -135.4, 217.8], [-63.1, 60.6, 350.9], [-278.4, 39.4, 225.8]],
 "forces": [[8.302, 6.844, -0.813], [-4.149, -3.671, 2.288], [2.137, -5.684, 0.681], [1.019, 15.982, -6.882], [1.342, 9.706, -1.269], [-6.849, -8.757, -0.222], [-7.191, -1.178, 1.705], [0.319, 0.643, -0.314], [-0.552, -0.512, 0.047], [1.866, -15.136, 0.339], [-0.334, -3.577, -0.319], [-0.045, 2.885, 0.768], [1.742, 1.796, 3.461], [2.39, 0.662, 0.528]]}

Bond to hydrogen, length, relaxed length, force on H away from its neighbour:
N1–H7 93.5 101.2 7.300
N1–H8 100.8 100.6 0.206
C3–H9 109.5 108.4 -0.582
C4–H10 91.6 108.4 15.207
C5–H11 119.1 108.7 -3.545
Si6–H12 164.5 147.6 -2.937
Si6–H13 136.0 147.5 4.191
Si6–H14 157.9 147.6 -2.356

## C#CCC[C@@](O)(C#N)NC(C)=O

Energy above the relaxed shape: 1465 zJ

{"atoms": ["C", "C", "C", "C", "C", "O", "C", "N", "N", "C", "C", "O", "H", "H", "H", "H", "H", "H", "H", "H", "H", "H"],
 "positions": [[147.0, -100.0, 240.5], [82.6, -12.4, 206.9], [-8.8, 100.0, 209.8], [-152.3, 59.9, 90.5], [-97.3, 58.1, -33.1], [-234.1, 52.5, -112.7], [-21.3, 182.3, -54.2], [20.8, 303.7, -115.7], [7.4, -35.4, -55.0], [34.3, -67.9, -183.0], [126.6, -159.2, -200.1], [-42.3, -14.7, -283.7], [208.8, -167.9, 239.7], [-59.2, 138.8, 300.1], [50.0, 189.7, 178.1], [-190.4, -33.5, 146.6], [-209.6, 151.9, 137.5], [-200.1, 31.4, -195.9], [60.5, -55.1, 21.2], [180.9, -204.0, -116.1], [93.4, -261.5, -275.1], [228.1, -116.7, -244.4]],
 "forces": [[-0.155, -1.158, 1.89], [-9.342, 11.632, 0.626], [-1.755, 1.259, -3.782], [-0.393, 2.205, 18.94], [-2.277, 2.85, -7.414], [4.113, 0.307, 4.963], [4.18, 19.305, -10.656], [-5.418, -16.756, 8.804], [-5.407, -0.352, -5.878], [-14.082, 10.633, -4.301], [13.756, -13.158, -7.179], [5.946, -3.971, 7.351], [9.215, -10.576, 0.71], [0.675, -2.122, 0.023], [-1.269, -0.91, -0.669], [0.859, 1.973, -2.701], [1.023, -2.965, -3.635], [1.255, -0.927, -4.853], [3.133, -2.054, 3.626], [-1.829, 0.033, 0.986], [1.441, 5.489, 3.388], [-3.668, -0.738, -0.238]]}

Bond to hydrogen, length, relaxed length, force on H away from its neighbour:
C1–H13 91.8 106.1 14.017
C3–H14 110.5 109.0 -1.035
C3–H15 111.8 109.2 -1.207
C4–H16 115.4 108.9 -3.193
C4–H17 118.1 108.9 -4.251
O6–H18 92.3 97.1 5.048
N9–H19 94.9 100.7 5.089
C11–H20 109.6 108.7 -0.164
C11–H21 131.1 108.6 -6.585
C11–H22 118.6 108.8 -3.314

## O=C1OC[C@@H](c2ccc(F)cc2)[C@H]1CO

Energy above the relaxed shape: 827 zJ

{"atoms": ["O", "C", "O", "C", "C", "C", "C", "C", "C", "F", "C", "C", "C", "C", "O", "H", "H", "H", "H", "H", "H", "H", "H", "H", "H", "H"],
 "positions": [[28.7, 334.9, -29.2], [16.0, 222.4, -94.1], [104.4, 181.0, -185.2], [51.5, 53.6, -227.3], [-49.2, -9.8, -128.6], [12.4, -83.5, -13.7], [-52.3, -198.8, 25.8], [6.8, -273.8, 141.6], [139.1, -242.5, 183.1], [167.4, -320.6, 282.7], [196.8, -136.8, 135.3], [144.5, -54.8, 35.0], [-99.0, 128.8, -57.6], [-148.9, 127.9, 76.2], [-204.6, 259.8, 92.0], [11.2, 62.1, -337.6], [144.3, -22.1, -240.3], [-117.3, -56.6, -169.6], [-154.2, -210.3, -5.7], [-53.4, -363.2, 174.2], [299.3, -121.3, 182.0], [201.6, 11.8, 3.7], [-181.4, 161.7, -141.8], [-81.9, 114.1, 147.5], [-248.3, 58.4, 77.5], [-127.3, 341.2, 91.9]],
 "forces": [[0.189, -7.097, -5.046], [0.269, 8.541, 7.561], [-2.956, -1.269, 1.146], [3.253, -5.422, -5.493], [11.802, 12.188, 9.146], [3.902, -1.029, -2.249], [2.577, -1.222, 6.719], [-3.139, 0.887, -6.022], [-11.899, -5.283, -0.394], [4.132, -1.105, 3.022], [7.845, 5.09, -0.016], [-9.731, -10.793, 4.613], [0.215, -1.789, -11.997], [-10.125, 2.851, -2.987], [2.933, 5.359, 1.573], [0.683, 0.231, 3.61], [-2.986, 3.005, 0.6], [-10.638, -7.189, -6.491], [-0.37, -1.067, -0.196], [1.822, 1.737, 0.11], [-1.852, 0.658, -1.564], [7.269, 9.895, -4.765], [2.227, -0.527, 3.872], [4.59, -2.227, 5.047], [4.258, 2.013, 0.732], [-4.269, -6.435, -0.531]]}

Bond to hydrogen, length, relaxed length, force on H away from its neighbour:
C4–H16 117.7 108.9 -3.599
C4–H17 120.5 108.6 -4.253
C5–H18 92.2 108.9 14.386
C7–H19 107.3 108.4 0.523
C8–H20 112.6 108.0 -2.321
C11–H21 113.7 107.9 -2.222
C12–H22 93.1 108.2 13.133
C13–H23 122.3 109.4 -4.307
C14–H24 98.8 109.3 7.065
C14–H25 121.3 108.9 -4.635
O15–H26 112.3 96.4 -7.605

## C=C(C)[C@@H](O)CC(=O)C[N+](=O)[O-]

Energy above the relaxed shape: 49 zJ

{"atoms": ["C", "C", "C", "C", "O", "C", "C", "O", "C", "N", "O", "O", "H", "H", "H", "H", "H", "H", "H", "H", "H", "H", "H"],
 "positions": [[-303.2, 24.9, -28.1], [-181.8, 61.8, -78.3], [-154.6, 203.1, -119.1], [-67.0, -37.2, -87.3], [-7.1, -21.7, -216.9], [32.3, -17.2, 24.1], [141.4, -118.9, 13.4], [156.4, -203.3, -72.5], [249.0, -118.1, 123.3], [220.2, -23.3, 236.9], [259.3, 87.7, 221.0], [156.8, -67.5, 329.3], [-321.9, -80.2, 3.4], [-379.3, 97.5, -16.4], [-238.0, 267.2, -104.4], [-67.0, 239.8, -59.9], [-123.3, 204.9, -226.1], [-109.0, -140.4, -83.6], [55.7, -96.1, -228.5], [-16.9, -26.0, 118.4], [77.3, 81.6, 18.3], [258.8, -218.5, 166.6], [348.6, -92.8, 78.1]],
 "forces": [[3.25, -1.869, -0.594], [-2.222, -0.8, 1.099], [3.098, -0.879, -0.877], [-1.85, -0.737, -1.856], [0.89, -0.648, 0.469], [0.499, -0.501, -1.941], [1.638, -0.636, 1.215], [-0.739, 0.868, 0.183], [1.698, -0.877, -0.084], [0.229, -3.548, -2.671], [1.004, 3.972, 0.263], [-0.971, -0.299, 1.662], [0.122, 1.569, -0.485], [-1.088, 0.695, 0.173], [-1.064, 0.729, 0.281], [-1.075, 0.016, -0.784], [-0.37, 0.142, 1.246], [0.341, 0.985, 0.489], [-0.98, 1.034, 0.331], [-0.431, -0.133, 1.334], [0.177, 0.253, 0.078], [-0.461, 0.51, -0.237], [-1.69, 0.156, 0.707]]}

Bond to hydrogen, length, relaxed length, force on H away from its neighbour:
C1–H13 111.3 108.1 -1.639
C1–H14 105.8 108.2 1.278
C3–H15 106.2 108.8 1.314
C3–H16 111.9 109.0 -1.251
C3–H17 111.5 108.9 -1.297
C4–H18 111.5 109.3 -1.024
O5–H19 98.0 96.3 -1.451
C6–H20 106.7 109.4 1.388
C6–H21 108.7 109.4 0.299
C9–H22 109.8 108.5 -0.601
C9–H23 112.3 108.6 -1.749